Calculated conformers of COc1ccc(/N=C/C=C/[S@@](C)=O)cc1 (isolated molecules, atoms numbered as in the SMILES, hydrogens last, ±0.004 eV)

conformer,shape,ΔE (eV)
1,C1-O2-C3-C4 180°; C5-C6-N7-C8 37°; N7-C8-C9-C10 8°; C9-C10-S11-C12 -118°,0.000
2,C1-O2-C3-C4 -1°; C5-C6-N7-C8 149°; N7-C8-C9-C10 178°; C9-C10-S11-C12 117°,0.006
3,C1-O2-C3-C4 180°; C5-C6-N7-C8 33°; N7-C8-C9-C10 178°; C9-C10-S11-C12 117°,0.007